Computed geometry (gas phase, Å, at the energy minimum)

**CO[C@](O)(CC(F)(F)F)c1ccc(N)cc1, C10H12F3NO2**

Rotational constants (GHz): 1.112, 0.270, 0.261

28
CO[C@](O)(CC(F)(F)F)c1ccc(N)cc1
C 1.639 -0.432 -2.108
O 0.517 -1.178 -1.654
C 0.334 -1.167 -0.260
O 1.457 -1.675 0.411
C -0.908 -2.030 -0.003
C -0.906 -3.405 -0.626
F 0.269 -4.050 -0.460
F -1.163 -3.396 -1.931
F -1.842 -4.173 -0.049
C 0.083 0.231 0.271
C -0.774 1.080 -0.427
C -1.048 2.356 0.038
C -0.470 2.816 1.224
N -0.792 4.077 1.726
C 0.384 1.965 1.926
C 0.657 0.687 1.453
H 1.536 0.625 -1.861
H 2.562 -0.813 -1.675
H 1.660 -0.556 -3.186
H 1.563 -2.592 0.143
H -1.793 -1.519 -0.378
H -1.014 -2.154 1.072
H -1.217 0.742 -1.355
H -1.717 3.002 -0.517
H -0.103 4.465 2.348
H -1.073 4.744 1.027
H 0.836 2.306 2.848
H 1.327 0.043 2.002

**CO[C@](O)(CC(F)F)C(C)(C)C, C8H16F2O2**

Rotational constants (GHz): 1.355, 0.650, 0.565

28
CO[C@](O)(CC(F)F)C(C)(C)C
C -2.313 1.067 0.299
O -0.979 0.856 0.729
C -0.265 -0.244 0.152
O -1.111 -1.102 -0.560
C 0.376 -0.973 1.339
C -0.596 -1.264 2.448
F -1.627 -2.056 1.991
F 0.021 -1.973 3.426
C 0.781 0.295 -0.855
C 1.713 1.303 -0.183
C 1.605 -0.856 -1.431
C 0.053 1.004 -2.000
H -2.984 0.286 0.661
H -2.610 2.017 0.734
H -2.398 1.121 -0.784
H -1.579 -1.661 0.066
H 1.161 -0.356 1.772
H 0.815 -1.913 1.010
H -1.044 -0.379 2.889
H 1.146 2.084 0.320
H 2.341 1.768 -0.942
H 2.378 0.832 0.540
H 2.295 -0.466 -2.180
H 2.202 -1.352 -0.666
H 0.965 -1.596 -1.907
H -0.658 0.342 -2.489
H -0.472 1.888 -1.641
H 0.784 1.330 -2.740

**CO[C@](O)(CC(F)F)NC(C)=O, C6H11F2NO3**

Rotational constants (GHz): 1.054, 0.725, 0.558

23
CO[C@](O)(CC(F)F)NC(C)=O
C 1.050 1.162 -2.241
O 1.365 0.230 -1.207
C 0.712 0.453 -0.005
O 0.823 1.781 0.363
C 1.386 -0.453 1.025
C 1.577 -1.873 0.568
F 0.370 -2.473 0.320
F 2.167 -2.591 1.558
N -0.707 0.107 -0.181
C -1.680 0.504 0.676
C -3.017 -0.166 0.514
O -1.496 1.365 1.532
H 1.521 0.774 -3.138
H -0.027 1.231 -2.389
H 1.445 2.145 -2.002
H 0.085 1.957 0.978
H 0.804 -0.446 1.946
H 2.368 -0.031 1.229
H 2.178 -1.968 -0.332
H -0.870 -0.732 -0.711
H -3.077 -0.775 -0.384
H -3.190 -0.796 1.385
H -3.788 0.598 0.495

**COC(O)(CC(F)F)OC, C5H10F2O3**

Rotational constants (GHz): 1.929, 0.886, 0.762

20
COC(O)(CC(F)F)OC
C -0.454 -1.543 1.897
O 0.002 -1.305 0.567
C -0.039 0.024 0.172
O -1.339 0.541 0.191
C 0.581 0.058 -1.225
C -0.018 -0.955 -2.161
F -1.360 -0.708 -2.326
F 0.546 -0.834 -3.388
O 0.709 0.754 1.087
C 0.670 2.166 0.941
H -1.429 -1.089 2.056
H 0.256 -1.151 2.621
H -0.528 -2.621 1.995
H -1.812 0.176 -0.562
H 0.457 1.045 -1.667
H 1.642 -0.160 -1.127
H 0.084 -1.983 -1.828
H 1.082 2.480 -0.020
H 1.295 2.561 1.735
H -0.344 2.544 1.043

**CO[C@](O)(CC(F)F)[N+](=O)[O-], C4H7F2NO4**

Rotational constants (GHz): 1.797, 0.813, 0.708

18
CO[C@](O)(CC(F)F)[N+](=O)[O-]
C -0.089 2.463 0.606
O -0.791 1.227 0.492
C -0.088 0.200 -0.078
O 0.469 0.490 -1.294
C -1.005 -1.001 -0.130
C -0.420 -2.156 -0.898
F -1.300 -3.187 -0.880
F 0.721 -2.587 -0.294
N 1.121 -0.105 0.894
O 0.851 -0.473 2.012
O 2.245 0.124 0.461
H -0.797 3.162 1.036
H 0.235 2.815 -0.370
H 0.769 2.364 1.273
H 1.426 0.584 -1.151
H -1.918 -0.677 -0.627
H -1.247 -1.318 0.881
H -0.181 -1.924 -1.933

**CO[C@](O)(CC(F)F)c1ccc(N)cc1, C10H13F2NO2**

Rotational constants (GHz): 1.218, 0.303, 0.290

28
CO[C@](O)(CC(F)F)c1ccc(N)cc1
C -2.546 -0.624 -0.721
O -1.511 -1.452 -0.209
C -0.206 -1.064 -0.597
O -0.073 -1.057 -1.993
C 0.710 -2.105 0.052
C 0.293 -3.526 -0.211
F 0.316 -3.791 -1.560
F 1.184 -4.376 0.360
C 0.137 0.324 -0.098
C -0.201 0.687 1.204
C 0.117 1.940 1.703
C 0.794 2.867 0.906
N 1.062 4.150 1.384
C 1.135 2.504 -0.397
C 0.810 1.247 -0.891
H -2.511 -0.586 -1.809
H -3.480 -1.074 -0.399
H -2.472 0.389 -0.324
H -0.087 -1.971 -2.292
H 0.706 -1.959 1.130
H 1.727 -1.960 -0.313
H -0.702 -3.772 0.148
H -0.737 -0.016 1.830
H -0.165 2.208 2.713
H 1.834 4.608 0.929
H 1.137 4.213 2.385
H 1.654 3.213 -1.029
H 1.076 0.982 -1.903